# Reaction enthalpies from bond strengths (computed, gas phase, 298.15 K, bond dissociation enthalpies in kcal/mol, ±0.5 kcal/mol)

CCCOC(=O)CC(C)C + CCl (chloromethane) → CCC(C)OC(=O)CC(C)C + Cl (hydrogen chloride)
Broken: C-H in CCCOC(=O)CC(C)C 98.1, C-Cl in CCl (chloromethane) 83.6
Formed: C-C in CCC(C)OC(=O)CC(C)C 90.2, H-Cl in Cl (hydrogen chloride) 103.0
ΔH = 181.7 - 193.2 = -11.5 kcal/mol